Conformers, computed (gas phase, atoms numbered as in the SMILES, hydrogens last, from a machine-learned potential, ±0.4 kJ/mol):

CSC/C(O)=N/O

conformer: shape, ΔE (kJ/mol)
1: C1-S2-C3-C4 69°; S2-C3-C4-O5 73°; C3-C4-O5-H13 -178°; C4-N6-O7-H14 177°; hydrogen bond O5-H···O7 1.97 Å, 0.0
2: C1-S2-C3-C4 81°; S2-C3-C4-O5 -67°; C3-C4-O5-H13 179°; C4-N6-O7-H14 179°; hydrogen bond O5-H···O7 1.95 Å, 2.1
3: C1-S2-C3-C4 -178°; S2-C3-C4-O5 -65°; C3-C4-O5-H13 179°; C4-N6-O7-H14 178°; hydrogen bond O5-H···O7 1.96 Å, 9.0
4: C1-S2-C3-C4 -62°; S2-C3-C4-O5 -44°; C3-C4-O5-H13 14°; C4-N6-O7-H14 -180°, 13.3
5: C1-S2-C3-C4 64°; S2-C3-C4-O5 46°; C3-C4-O5-H13 -20°; C4-N6-O7-H14 -1°, 15.8

C[Si](C)(C)/C(CC(F)(F)F)=N/O

1: C1-Si2-C5-C6 -22°; Si2-C5-C6-C7 -80°; C5-C6-C7-F8 -58°; C5-N11-O12-H24 179°, 0.0
2: C1-Si2-C5-C6 -95°; Si2-C5-C6-C7 -95°; C5-C6-C7-F8 179°; C5-N11-O12-H24 179°, 4.1